Calculated positions (Å) and forces (eV/Å, ±0.009), distorted molecules. Atoms in the order of the SMILES, hydrogens last

# C=COC/C=C\C(C)(C)C

Energy above the relaxed shape: 6.353 eV

atom x y z Fx Fy Fz
C1 -0.886 3.877 0.122 2.040 -2.799 -2.733
C2 -1.070 3.242 1.302 -0.694 11.362 0.367
O3 -1.150 2.130 1.744 -0.189 -9.329 -0.091
C4 -0.916 1.067 0.584 -0.190 5.285 0.526
C5 -1.273 -0.158 1.061 4.990 -9.445 -1.756
C6 -0.517 -1.453 0.619 -4.095 6.733 2.803
C7 0.522 -1.512 -0.423 1.265 -3.477 4.250
C8 1.929 -1.007 0.235 -1.917 0.071 -6.890
C9 0.157 -0.853 -1.673 1.198 -5.114 -1.406
C10 0.541 -3.133 -0.513 17.852 6.293 2.904
H11 -0.709 4.914 0.043 -0.333 0.910 0.532
H12 -0.420 3.355 -0.850 -1.424 0.759 2.203
H13 -1.326 4.045 2.200 0.668 -1.790 -2.064
H14 0.031 1.384 0.187 0.960 -0.791 0.306
H15 -1.564 1.330 -0.212 -1.160 0.940 -0.701
H16 -1.764 -0.367 1.930 -1.773 0.195 1.992
H17 -0.842 -2.275 1.247 0.256 -0.226 -0.391
H18 2.638 -1.200 -0.637 -0.363 -0.007 1.270
H19 1.818 0.039 0.193 0.240 1.346 0.959
H20 2.244 -1.462 1.071 0.746 -1.374 3.067
H21 -0.037 0.099 -1.620 -0.165 5.417 0.311
H22 0.904 -1.166 -2.413 -0.265 0.660 -0.203
H23 -0.788 -1.249 -1.951 -0.864 -0.732 -0.648
H24 -0.210 -3.416 -0.824 -13.141 -5.460 -5.529
H25 1.520 -3.314 -1.249 -2.737 -0.073 1.164
H26 0.949 -3.628 0.392 -0.903 0.646 -0.243

# OCCC/C(O)=C\Br

Energy above the relaxed shape: 0.965 eV

atom x y z Fx Fy Fz
O1 -1.845 0.636 0.978 0.326 0.348 0.042
C2 -0.548 1.250 0.991 -0.590 3.189 1.040
C3 -0.005 1.235 -0.423 -0.058 0.320 0.095
C4 -0.100 -0.138 -1.101 -0.026 -0.052 0.018
C5 0.442 -1.253 -0.263 0.018 -0.012 -0.007
O6 -0.395 -1.757 0.690 -0.015 -0.008 0.013
C7 1.660 -1.792 -0.358 0.001 -0.001 -0.012
Br8 2.926 -1.235 -1.633 -0.001 0.005 0.008
H9 -2.258 0.780 1.831 0.027 -0.009 0.014
H10 -0.645 2.584 1.463 0.369 -4.066 -1.408
H11 0.114 0.692 1.657 -0.056 0.308 0.163
H12 -0.549 1.960 -1.029 0.015 -0.018 -0.005
H13 1.039 1.550 -0.385 -0.012 0.001 0.011
H14 0.436 -0.100 -2.047 -0.002 0.017 0.023
H15 -1.144 -0.362 -1.324 -0.001 0.000 0.003
H16 -1.144 -1.150 0.780 0.007 -0.022 -0.001
H17 1.992 -2.590 0.285 -0.002 -0.001 0.003

# CC(=O)c1ccc(N(C)C)cc1

Energy above the relaxed shape: 0.163 eV

atom x y z Fx Fy Fz
C1 0.754 4.140 -0.076 -0.004 0.009 -0.029
C2 0.770 3.033 -1.103 0.012 0.026 -0.007
O3 1.018 3.278 -2.270 -0.001 -0.014 0.018
C4 0.479 1.650 -0.656 0.001 -0.001 -0.008
C5 0.161 1.332 0.664 -0.008 -0.036 -0.019
C6 -0.119 0.029 1.046 0.005 0.010 0.000
C7 -0.075 -1.021 0.110 0.023 0.024 -0.045
N8 -0.311 -2.324 0.488 -0.028 -0.148 0.036
C9 -0.539 -3.316 -0.542 -0.323 -2.124 1.074
C10 -0.913 -2.570 1.780 -0.001 -0.005 0.037
C11 0.235 -0.692 -1.227 -0.018 -0.012 0.045
C12 0.507 0.611 -1.590 0.002 0.017 -0.049
H13 0.984 5.077 -0.572 0.000 -0.012 0.004
H14 1.490 3.949 0.705 0.002 -0.004 0.011
H15 -0.224 4.209 0.400 -0.004 0.000 0.007
H16 0.120 2.106 1.416 -0.002 0.016 0.021
H17 -0.369 -0.168 2.076 -0.004 -0.001 0.011
H18 -1.416 -3.090 -1.157 -0.028 -0.075 0.045
H19 0.327 -3.398 -1.195 0.003 -0.080 0.039
H20 -0.701 -4.378 -0.020 0.374 2.388 -1.204
H21 -1.032 -3.641 1.911 0.006 0.017 -0.003
H22 -1.894 -2.094 1.884 -0.010 0.010 0.000
H23 -0.270 -2.208 2.581 0.001 0.011 0.003
H24 0.259 -1.459 -1.985 0.004 -0.013 -0.017
H25 0.743 0.853 -2.618 -0.004 -0.002 0.027